Bonds broken and formed (computed, isolated molecules, 298.15 K, bond dissociation enthalpies in kcal/mol, from a machine-learned potential, ±0.5 kcal/mol)

CC(=O)NC#CC1CS1 + hydrogen fluoride (F) -> FC1CS1 + acetamidoacetylene (C#CNC(C)=O): ΔH 15.3 kcal/mol
  broken: C-C in CC(=O)NC#CC1CS1 114.1, F-H in hydrogen fluoride (F) 136.3
  formed: C-F in FC1CS1 113.0, C-H in acetamidoacetylene (C#CNC(C)=O) 122.1

CCCC=COC + hydrogen ([H][H]) -> C=CCCC + methanol (CO): ΔH -11.5 kcal/mol
  broken: C-O in CCCC=COC 100.2, H-H in hydrogen ([H][H]) 104.1
  formed: C-H in C=CCCC 111.1, O-H in methanol (CO) 104.7

C=CCCCN(C)C + bromine (BrBr) -> C=CCBr + CN(C)CCBr: ΔH -5.8 kcal/mol
  broken: C-C in C=CCCCN(C)C 74.7, Br-Br in bromine (BrBr) 46.0
  formed: C-Br in C=CCBr 56.1, C-Br in CN(C)CCBr 70.4

CC(=O)C1CCC(=O)N1 + hydrogen peroxide (OO) -> methanol (CO) + O=C1CCC(C(=O)O)N1: ΔH -65.5 kcal/mol
  broken: C-C in CC(=O)C1CCC(=O)N1 85.3, O-O in hydrogen peroxide (OO) 50.1
  formed: C-O in methanol (CO) 91.8, C-O in O=C1CCC(C(=O)O)N1 109.1

CC(=O)Nc1ccc(C(C)C)[nH]1 + chloromethane (CCl) -> isobutane (CC(C)C) + CC(=O)Nc1ccc(Cl)[nH]1: ΔH 2.8 kcal/mol
  broken: C-C in CC(=O)Nc1ccc(C(C)C)[nH]1 109.1, C-Cl in chloromethane (CCl) 83.6
  formed: C-C in isobutane (CC(C)C) 88.2, C-Cl in CC(=O)Nc1ccc(Cl)[nH]1 101.7